Calculated bonds broken and formed (isolated molecules, 298.15 K, bond dissociation enthalpies in kJ/mol, from a machine-learned potential, ±2 kJ/mol)

N#Cc1c[nH]c(-c2ccccc2)n1 + hydrogen peroxide (OO) → phenol (Oc1ccccc1) + N#Cc1c[nH]c(O)n1; broken C-C in N#Cc1c[nH]c(-c2ccccc2)n1 526.9, O-O in hydrogen peroxide (OO) 209.5; formed C-O in phenol (Oc1ccccc1) 465.9, C-O in N#Cc1c[nH]c(O)n1 504.3; ΔH 736.4 - 970.2 = -233.8 kJ/mol

CC(O)=Cc1ccncc1 + bromine (BrBr) → bromomethane (CBr) + OC(Br)=Cc1ccncc1; broken C-C in CC(O)=Cc1ccncc1 430.2, Br-Br in bromine (BrBr) 192.5; formed C-Br in bromomethane (CBr) 293.5, C-Br in OC(Br)=Cc1ccncc1 327.3; ΔH 622.7 - 620.8 = 1.9 kJ/mol

N#CCCSC(=O)CC1CCC1 + ammonia (N) → NCSC(=O)CC1CCC1 + acetonitrile (CC#N); broken C-C in N#CCCSC(=O)CC1CCC1 323.7, N-H in ammonia (N) 448.6; formed C-N in NCSC(=O)CC1CCC1 344.1, C-H in acetonitrile (CC#N) 403.1; ΔH 772.3 - 747.2 = 25.1 kJ/mol